Computed electron affinities of radicals (gas phase, 298.15 K, ±0.018 eV)

| radical | anion | electron affinity (eV) |
| --- | --- | --- |
| CSC=C(C)[O] | CSC=C(C)[O-] | 1.804 |